## Reaction energies, calculated (isolated molecules, 298.15 K, ±0.4 kcal/mol)

reaction                         type                                reaction enthalpy (kcal/mol)
CN=CC#N + ClCl → N#CC=NCCl + Cl  chlorination of a saturated carbon  -25.4
CN=CC#N + C → C=NC + CC#N        exchange of groups with methane     0.5
CN=CC#N + [H][H] → CNCC#N        hydrogenation of the C=N bond       -24.5
CN=CC#N + C → C#N + CC=NC        exchange of groups with methane     2.8
CN=CC#N + O → CN=CC(N)=O         addition of water to the C≡N bond   -23.8